Calculated enthalpies of isomers (isolated molecules, 298.15 K):

C5H9NO4 (±0.2 kcal/mol):

isomer                             relative enthalpy (kcal/mol)
O=[N+]([O-])[C@@H]1CO[C@H](CO)C1   0.1
O=[N+]([O-])[C@@H]1CO[C@@H](CO)C1  0.0

C7H8O3 (±0.5 kcal/mol):

isomer                relative enthalpy (kcal/mol)
COc1ccc(C(C)=O)o1     0.9
C=CC(=O)C(=O)CC(C)=O  0.0

C13H13FO2 (±0.3 kcal/mol):

isomer                          relative enthalpy (kcal/mol)
COC(=O)/C(=C\c1ccc(F)cc1)C1CC1  2.5
COC(=O)/C(=C/c1ccc(F)cc1)C1CC1  0.0

C9H8N2O2 (±0.2 kcal/mol):

isomer                         relative enthalpy (kcal/mol)
O=[N+]([O-])/C=C\C=C/c1ccncc1  4.8
O=[N+]([O-])/C=C/C=C\c1ccncc1  2.6
O=[N+]([O-])/C=C\C=C\c1ccncc1  1.8
O=[N+]([O-])/C=C/C=C/c1ccncc1  0.0

C17H24ClN3O2S (±0.3 kcal/mol):

isomer                                                      relative enthalpy (kcal/mol)
CC(C)[C@@]1(O)SC[C@@H]2CCNC[C@@H]2[C@@]1(Cl)NC(=O)c1cccnc1  4.3
CC(C)[C@@]1(O)SC[C@H]2CCNC[C@@H]2[C@@]1(Cl)NC(=O)c1cccnc1   3.6
CC(C)[C@@]1(O)SC[C@@H]2CCNC[C@H]2[C@]1(Cl)NC(=O)c1cccnc1    0.9
CC(C)[C@@]1(O)SC[C@@H]2CCNC[C@@H]2[C@]1(Cl)NC(=O)c1cccnc1   0.0

C8H11ClO (±0.2 kcal/mol):

isomer                    relative enthalpy (kcal/mol)
O=C[C@@H](Cl)/C=C\C1CCC1  1.3
O=C[C@@H](Cl)/C=C/C1CCC1  0.0

C10H10N2O (±0.2 kcal/mol):

isomer                 relative enthalpy (kcal/mol)
CC#C/C(Cc1ccncc1)=N/O  0.9
CC#C/C(Cc1ccncc1)=N\O  0.0

C4H8ClFO (±0.3 kcal/mol):

isomer           relative enthalpy (kcal/mol)
FCCOCCCl         3.4
COCC[C@@H](F)Cl  0.0